## Geometry and vibrations (calculated, gas phase, Å, at the energy minimum)

### F[C@@H](Cl)CCC1CCC1, C7H12ClF

Vibrational wavenumbers, cm⁻¹: 40, 59, 99, 140, 178, 223, 308, 362, 403, 448, 521, 630, 699, 771, 792, 804, 909, 938, 950, 973, 994, 1026, 1057, 1088, 1120, 1140, 1157, 1203, 1215, 1254, 1260, 1263, 1270, 1285, 1299, 1319, 1341, 1363, 1397, 1420, 1483, 1484, 1491, 1503, 1519, 3021, 3035, 3040, 3049, 3056, 3069, 3072, 3095, 3113, 3115, 3116, 3133
Zero-point energy: 473 kJ/mol
Entropy at 298.15 K (vibrations below 60 cm^-1 counted as 60): 411.5 J/(mol K)
Rotational constants (GHz): 3.026, 0.541, 0.511

21
F[C@@H](Cl)CCC1CCC1 C7H12ClF
H -1.452 -0.150 0.270
H -0.589 -0.028 1.796
C 1.222 -2.105 -1.306
H 1.469 0.081 -1.874
Cl -2.985 2.235 0.259
H -0.193 -0.543 -1.894
C -0.332 1.671 0.497
H 0.597 2.009 0.962
C 0.784 -0.628 -1.415
H -1.613 2.302 2.139
C 0.536 -2.154 0.077
H 1.016 -2.720 0.872
C -0.515 0.178 0.724
C 0.628 -0.613 0.124
H -0.267 1.894 -0.569
H 1.575 -0.316 0.582
H -0.503 -2.472 -0.012
C -1.434 2.510 1.087
H 0.877 -2.796 -2.071
H 2.303 -2.188 -1.212
F -1.123 3.835 0.967

### Nc1ccc(/C=C(\O)Cc2ccco2)cc1, C13H13NO2

Vibrational wavenumbers, cm⁻¹: 28, 40, 46, 67, 88, 111, 191, 230, 274, 309, 323, 356, 376, 407, 415, 441, 492, 512, 589, 605, 611, 635, 651, 672, 734, 745, 770, 792, 812, 825, 836, 848, 876, 878, 900, 916, 930, 962, 968, 980, 1031, 1033, 1091, 1106, 1142, 1146, 1174, 1198, 1200, 1234, 1244, 1291, 1305, 1309, 1333, 1340, 1362, 1414, 1431, 1464, 1469, 1550, 1557, 1622, 1649, 1656, 1674, 1727, 3045, 3088, 3164, 3169, 3181, 3187, 3189, 3257, 3268, 3292, 3567, 3669, 3770
Zero-point energy: 615 kJ/mol
Entropy at 298.15 K (vibrations below 60 cm^-1 counted as 60): 502.2 J/(mol K)
Rotational constants (GHz): 1.278, 0.231, 0.209

29
Nc1ccc(/C=C(\O)Cc2ccco2)cc1 C13H13NO2
C -0.735 -1.083 1.037
H 0.968 -1.871 1.346
C -4.007 -0.156 0.059
H 3.663 -1.901 -1.542
H 1.362 -2.140 -0.737
O 0.056 -2.038 1.606
H -1.024 0.584 -0.157
C 2.973 1.350 -0.918
C -4.559 1.166 0.052
C 3.714 0.232 -1.306
H -4.259 -0.978 -0.588
H 5.479 1.207 -1.533
C 1.680 1.209 -0.441
H -2.517 -2.203 1.237
C -3.080 -0.182 1.049
C -0.307 -0.159 0.167
C 3.116 -1.025 -1.219
C 1.071 -0.047 -0.334
H 5.579 -0.436 -1.748
H 1.126 2.089 -0.141
C 1.816 -1.157 -0.747
O -3.019 1.034 1.662
H -5.323 1.556 -0.595
C -2.144 -1.222 1.538
H -2.119 -1.220 2.629
C -3.924 1.838 1.041
H 3.415 2.335 -0.994
H -3.998 2.840 1.420
N 4.997 0.379 -1.842

### NN[C@@H]1CCCC[C@@H]1C#Cc1cc(C(N)=O)c(S(N)(=O)=O)cn1, C14H19N5O3S

Vibrational wavenumbers, cm⁻¹: 4, 24, 27, 56, 68, 78, 100, 114, 123, 138, 154, 180, 202, 210, 227, 230, 280, 295, 318, 324, 339, 357, 371, 381, 406, 410, 416, 449, 452, 468, 484, 502, 524, 542, 547, 580, 600, 615, 622, 680, 689, 710, 746, 769, 785, 790, 815, 830, 860, 877, 902, 917, 925, 927, 964, 979, 1000, 1014, 1049, 1074, 1086, 1089, 1106, 1117, 1128, 1144, 1158, 1166, 1208, 1210, 1221, 1246, 1262, 1264, 1278, 1307, 1311, 1315, 1327, 1347, 1350, 1366, 1373, 1389, 1392, 1405, 1420, 1424, 1487, 1492, 1495, 1500, 1507, 1516, 1577, 1598, 1622, 1636, 1675, 1752, 2289, 3015, 3022, 3031, 3033, 3048, 3058, 3080, 3083, 3087, 3090, 3203, 3205, 3456, 3462, 3472, 3581, 3590, 3625, 3725
Zero-point energy: 891 kJ/mol
Entropy at 298.15 K (vibrations below 60 cm^-1 counted as 60): 648.8 J/(mol K)
Rotational constants (GHz): 0.495, 0.095, 0.088

42
NN[C@@H]1CCCC[C@@H]1C#Cc1cc(C(N)=O)c(S(N)(=O)=O)cn1 C14H19N5O3S
N 1.812 0.531 4.796
C 0.252 0.492 -0.264
C -0.036 -1.180 -3.659
N -1.818 0.922 -4.687
C 0.566 1.029 4.644
H -0.513 -1.374 -2.692
H 2.077 -0.306 4.311
H 1.653 -1.881 -4.787
H -1.307 1.039 -2.731
H -2.318 1.782 -4.863
N -2.658 1.028 5.714
H 3.029 0.084 -3.814
H -1.864 1.652 5.831
H -3.459 1.445 5.263
C -0.167 0.545 3.424
C -2.088 -0.366 2.311
C 0.277 0.311 -3.760
H 1.383 1.145 2.061
O -1.200 -0.942 5.859
H -2.497 0.224 -4.405
C 0.400 0.712 2.172
C 2.265 -1.620 -2.744
H 1.879 -1.841 -1.746
C -0.325 0.331 1.034
C -1.447 -0.012 3.493
H -0.749 -1.446 -4.440
H -3.069 -0.818 2.355
H 3.180 -2.201 -2.870
H 2.289 0.756 5.652
H 1.563 1.776 -2.880
S -2.225 -0.382 5.043
C 0.753 0.620 -1.358
C 1.315 0.727 -2.706
H 3.304 0.162 -2.077
O -3.426 -1.086 4.743
N -0.880 1.189 -3.640
C 2.583 -0.132 -2.840
O 0.085 1.870 5.383
H 0.714 0.512 -4.741
C 1.230 -2.022 -3.788
H 0.988 -3.081 -3.695
N -1.554 -0.198 1.099

### COc1ccc(B(O)O)c2ccc(N(C=O)CC(F)F)nc12, C13H13BF2N2O4

Vibrational wavenumbers, cm⁻¹: 23, 37, 46, 56, 58, 76, 93, 108, 127, 159, 182, 190, 200, 244, 273, 278, 295, 315, 325, 360, 372, 386, 417, 432, 474, 504, 516, 519, 546, 555, 568, 592, 610, 616, 632, 691, 699, 721, 735, 798, 816, 836, 846, 897, 919, 946, 956, 1009, 1015, 1023, 1030, 1042, 1056, 1111, 1125, 1136, 1158, 1167, 1182, 1201, 1221, 1247, 1253, 1289, 1316, 1342, 1354, 1372, 1378, 1404, 1418, 1420, 1422, 1439, 1444, 1463, 1467, 1479, 1508, 1515, 1530, 1554, 1619, 1636, 1657, 1765, 3026, 3050, 3095, 3097, 3148, 3156, 3164, 3165, 3219, 3222, 3237, 3846, 3892
Zero-point energy: 689 kJ/mol
Entropy at 298.15 K (vibrations below 60 cm^-1 counted as 60): 614.3 J/(mol K)
Rotational constants (GHz): 0.446, 0.169, 0.127

35
COc1ccc(B(O)O)c2ccc(N(C=O)CC(F)F)nc12 C13H13BF2N2O4
C 0.178 -2.110 2.018
F 3.037 1.639 -3.019
F 2.952 -0.339 -3.960
C 0.119 2.926 -3.008
H -0.295 3.599 -2.251
C -0.210 1.208 -1.309
O -3.442 1.166 2.939
H 1.288 -4.134 0.499
C -1.031 0.270 1.161
N 0.241 1.625 -2.571
C 0.531 -1.590 0.795
C -0.769 -1.440 2.818
C 0.930 0.672 -3.424
H 2.491 -0.011 -2.046
O 0.444 3.307 -4.107
H -2.365 1.971 1.180
H -4.007 1.468 3.654
C -1.597 1.456 0.624
H 2.716 -3.625 -0.431
O 1.427 -2.137 -0.048
H 0.919 1.075 -4.434
H -1.025 -1.903 3.764
C -0.074 -0.375 0.346
B -2.441 0.367 3.409
C -1.390 -0.267 2.438
H 0.613 -3.029 2.378
H -1.685 2.795 -1.019
N 0.322 0.101 -0.861
O -2.424 0.136 4.757
H -1.659 -0.356 5.054
C -1.209 1.924 -0.599
C 2.034 -3.349 0.366
C 2.372 0.455 -3.019
H 0.417 -0.285 -3.388
H 2.591 -3.212 1.294

### CCCNC(=O)NCS(C)(=O)=O, C6H14N2O3S

Vibrational wavenumbers, cm⁻¹: 20, 22, 45, 72, 84, 118, 186, 199, 220, 234, 257, 276, 299, 318, 348, 385, 456, 469, 504, 538, 577, 692, 699, 765, 788, 792, 871, 884, 936, 972, 981, 1009, 1039, 1105, 1124, 1168, 1173, 1215, 1236, 1276, 1294, 1324, 1330, 1359, 1373, 1387, 1404, 1424, 1439, 1450, 1458, 1482, 1494, 1508, 1516, 1521, 1575, 1755, 3035, 3044, 3058, 3066, 3081, 3085, 3110, 3119, 3120, 3163, 3172, 3186, 3599, 3667
Zero-point energy: 568 kJ/mol
Entropy at 298.15 K (vibrations below 60 cm^-1 counted as 60): 502.1 J/(mol K)
Rotational constants (GHz): 1.576, 0.410, 0.382

26
CCCNC(=O)NCS(C)(=O)=O C6H14N2O3S
H 1.679 -2.117 1.434
O 0.837 0.854 3.065
H -1.436 2.877 -2.256
H 0.886 -2.070 3.032
H -2.199 -0.627 0.144
H -2.880 1.884 -2.082
H 2.973 1.576 1.351
O 2.961 -0.403 3.400
C 1.021 -1.547 2.085
H -1.708 1.982 -0.767
S 1.856 -0.031 2.566
C -1.815 1.941 -1.851
H 3.197 -0.050 0.634
H -2.646 -0.684 -2.106
H -0.003 0.820 -2.207
N -1.406 -0.722 -0.462
C 2.485 0.647 1.065
O 0.733 -1.457 -0.635
H -1.059 -1.406 -2.381
C -0.235 -1.174 0.052
H -0.863 -0.720 1.950
H -1.164 0.739 -3.516
N -0.229 -1.310 1.434
C -1.069 0.748 -2.429
H 1.665 0.834 0.378
C -1.581 -0.583 -1.898